# Bonds broken and formed (computed, gas phase, 298.15 K, bond dissociation enthalpies in kJ/mol, ±2 kJ/mol)

FC(Cc1ccc(Cl)cc1)C1CC1 + ammonia, N -> NCc1ccc(Cl)cc1 + fluoromethylcyclopropane, FCC1CC1: ΔH 60.7 kJ/mol
  broken: C-C in FC(Cc1ccc(Cl)cc1)C1CC1 327.1, N-H in ammonia, N 448.6
  formed: C-N in NCc1ccc(Cl)cc1 305.4, C-H in fluoromethylcyclopropane, FCC1CC1 409.6

FC(Cc1ccccc1)Oc1ccccc1 + hydrogen chloride, Cl -> FC(CCl)Oc1ccccc1 + benzene, c1ccccc1: ΔH 47.4 kJ/mol
  broken: C-C in FC(Cc1ccccc1)Oc1ccccc1 440.5, Cl-H in hydrogen chloride, Cl 431.1
  formed: C-Cl in FC(CCl)Oc1ccccc1 353.2, C-H in benzene, c1ccccc1 471.0

FC(Cl)Cc1ccccc1 + methane, C -> CC(F)Cc1ccccc1 + hydrogen chloride, Cl: ΔH -22.0 kJ/mol
  broken: C-Cl in FC(Cl)Cc1ccccc1 359.6, C-H in methane, C 438.0
  formed: C-C in CC(F)Cc1ccccc1 388.5, Cl-H in hydrogen chloride, Cl 431.1